Computed isomers of C12H21N (gas phase, 298.15 K, ±0.6 kcal/mol):

isomer                                  relative enthalpy (kcal/mol)
C1CC[C@@]23CNC[C@@H]2CCC[C@@H]3C1       0.0
C1C[C@@H]2CC[C@H]3CNC[C@@H]3C[C@@H]2C1  7.9
CCn1cccc1C(C)(CC)CC                     11.3
C=C[C@@H]1CC[C@H]2NCCCC[C@@H]2C1        17.3